**Vibrations of N#CN1CCN(C2CC2)CC1, C8H13N3, calculated (gas phase, harmonic)**

Vibrational wavenumbers, cm⁻¹: 59, 95, 141, 141, 200, 258, 269, 309, 399, 452, 460, 484, 524, 585, 605, 761, 768, 809, 840, 868, 898, 945, 1007, 1013, 1031, 1051, 1078, 1078, 1090, 1139, 1140, 1182, 1184, 1202, 1223, 1229, 1243, 1248, 1307, 1315, 1360, 1366, 1399, 1409, 1418, 1439, 1460, 1491, 1495, 1501, 1509, 1515, 2275, 2948, 2951, 3015, 3016, 3065, 3093, 3095, 3118, 3119, 3151, 3156, 3241, 3253
Zero-point energy: 547.2 kJ/mol
Entropy at 298.15 K (vibrations below 60 cm^-1 counted as 60): 412.6 J/(mol K)
Rotational constants (GHz): 3.640, 0.564, 0.513